A relaxed molecule: computed positions (Å); atoms in no particular order

15
C3H6N2O3Si
O -1.556 1.299 -1.519
Si -0.338 -0.029 1.894
O -0.013 -2.715 -0.370
C 0.708 -0.393 0.364
C 0.554 0.449 -0.925
H -1.721 0.248 1.471
C 0.231 -1.557 -0.527
H 1.417 1.009 -1.277
H 0.228 1.119 2.618
H 1.752 -0.514 0.656
N -0.558 1.473 -0.846
O -0.344 2.416 -0.101
H -0.286 -1.237 2.732
N 0.196 -0.733 -1.640
H -0.270 -0.835 -2.526

Bonds of each atom but hydrogen, with their lengths:
O1: N11 1.216
Si2: C4 1.889, H6 1.473, H9 1.471, H13 1.471
O3: C7 1.194
C4: Si2 1.889, C5 1.547, C7 1.542, H10 1.091
C5: C4 1.547, H8 1.087, N11 1.514, N14 1.427
C7: O3 1.194, C4 1.542, N14 1.385
N11: O1 1.216, C5 1.514, O12 1.221
O12: N11 1.221
N14: C5 1.427, C7 1.385, H15 1.006

Double bonds: O1=N11, O3=C7

SMILES: O=C1N[C@@H]([N+](=O)[O-])[C@H]1[SiH3]

Atoms in the order of the SMILES: O3, C7, N14, C5, N11, O1, O12, C4, Si2